**Computed tautomeric equilibria (gas phase, 298.15 K, ±0.013 to 0.04 eV)**

tautomer A,tautomer B,ΔH (A to B) (eV),ΔG (A to B) (eV)
CC(=O)C=CCC(O)=CC(N)=O,CC(=O)CC=CC(=O)CC(N)=O,0.038,0.026
C=C(O)C=CCC(=O)C=C(N)O,CC(=O)CC=CC(=O)CC(N)=O,-0.719,-0.780
CC(=O)CC=CC(=O)C=C(N)O,CC(=O)CC=CC(=O)CC(N)=O,-0.150,-0.141
CC(=O)CC=CC(O)=CC(N)=O,CC(=O)CC=CC(=O)CC(N)=O,0.070,0.081
O=C1NC(O)=CC(=CCO)N1,O=c1cc(CCO)[nH]c(=O)[nH]1,-1.109,-1.071
OCC=C1CC(O)=NC(O)=N1,O=c1cc(CCO)[nH]c(=O)[nH]1,-1.560,-1.557
O=C1CC(CCO)=NC(=O)N1,O=c1cc(CCO)[nH]c(=O)[nH]1,-0.599,-0.574
O=c1cc(CCO)[nH]c(O)n1,O=c1cc(CCO)[nH]c(=O)[nH]1,-0.742,-0.741
S=C1CC=CS1,Sc1cccs1,-0.431,-0.442
C=C(O)c1c(C(=O)Nc2ncns2)nnn1C(C)=O,CC(=O)c1c(C(=O)Nc2ncns2)nnn1C(C)=O,-0.421,-0.481
C=C(O)c1c(C(=O)Nc2ncns2)nnn1C(=C)O,CC(=O)c1c(C(=O)Nc2ncns2)nnn1C(C)=O,-1.053,-1.147
CC(=O)c1c(C(=O)N=c2nc[nH]s2)nnn1C(C)=O,CC(=O)c1c(C(=O)Nc2ncns2)nnn1C(C)=O,-0.684,-0.705
CC(=O)c1c(C(O)=Nc2ncns2)nnn1C(C)=O,CC(=O)c1c(C(=O)Nc2ncns2)nnn1C(C)=O,-0.437,-0.451